Computed reaction thermochemistry (gas phase, 298.15 K, ±0.6 kcal/mol):

| reaction | type | reaction enthalpy (kcal/mol) | ΔG (kcal/mol) |
| --- | --- | --- | --- |
| N#CN1CCC(C2CC2)C1 + ClCl = N#CN1CCC(C2(Cl)CC2)C1 + Cl | chlorination of a saturated carbon | -29.4 | -28.6 |
| N#CN1CCC(C2CC2)C1 + O = NC(=O)N1CCC(C2CC2)C1 | addition of water to the C≡N bond | -31.3 | -19.6 |
| N#CN1CCC(Cl)C1 = N#CN1CC=CC1 + Cl | loss of hydrogen chloride | 13.8 | 2.8 |
| N#CN1CCC(Cl)C1 + ClCl = N#CN1CC(Cl)C(Cl)C1 + Cl | chlorination of a saturated carbon | -28.3 | -27.6 |
| N#CN1CCC(F)C1 + ClCl = N#CN1CCC(F)C1Cl + Cl | chlorination of a saturated carbon | -30.7 | -30.5 |
| N#CN1CCC(F)C1 + ClCl = N#CN1CC(F)CC1Cl + Cl | chlorination of a saturated carbon | -30.4 | -29.8 |
| N#CN1CCC(N)C1 + ClCl = N#CN1CC(N)C(Cl)C1 + Cl | chlorination of a saturated carbon | -30.1 | -29.1 |
| N#CN1CCC(N)C1 + O = NC(=O)N1CCC(N)C1 | addition of water to the C≡N bond | -32.0 | -20.0 |